Isomers (computed, isolated molecules, 298.15 K):

C16H16O2S3 (±1.3 kJ/mol)

isomer: ΔH relative to the lowest isomer listed (kJ/mol)
O=C(O[C@H]1S[C@@H]2CCCC[C@@H]2S1)c1ccc2ccsc2c1: 1
O=C(OC1S[C@H]2CCCC[C@@H]2S1)c1ccc2ccsc2c1: 0
O=C(O[C@@H]1S[C@@H]2CCCC[C@@H]2S1)c1ccc2ccsc2c1: 0

C4H5N3O3 (±1.9 kJ/mol)

N#CCNC(=O)NC(=O)O: 0
C#CCNC(=O)N[N+](=O)[O-]: 559
O/N=C/OCc1ncon1: 440

C5H9NO2S2 (±1.9 kJ/mol)

CS/N=C/C=C/S(C)(=O)=O: 165
CSCC(=S)OCC(N)=O: 0
CS/C=N/C(=O)C[S@](C)=O: 110

C15H23N5S (±4 kJ/mol)

NN[C@H]1C[C@H]2CCN[C@H](/C=N/c3ccccc3)NC[C@@H]2S1: 198
CC(C)[C@H]1C[C@@H](NCc2cnc3nc[nH]c3n2)[C@@H](C)CS1: 0

C21H35ClS2 (±1.4 kJ/mol)

C[C@]12CSCC[C@H]1CCSCC[C@]2(Cl)/C=C\C1CCCCCCC1: 42
C[C@]12CSCC[C@H]1CCSCC[C@@]2(Cl)/C=C\C1CCCCCCC1: 31
C[C@]12CSCC[C@@H]1CCSCC[C@]2(Cl)/C=C/C1CCCCCCC1: 0
C[C@]12CSCC[C@H]1CCSCC[C@@]2(Cl)/C=C/C1CCCCCCC1: 22

C8H9F3O4 (±3 kJ/mol)

CC(=O)C/C=C/C(=O)OCOC(F)(F)F: 8
C=C[C@H](OC/C=C\OC(F)(F)F)C(=O)O: 103
C=C[C@H](OC(=O)CC(=O)OC)C(F)(F)F: 0
CC(=O)CCC(=O)C(=O)COC(F)(F)F: 13

C10H10Cl2 (±0.9 kJ/mol)

ClC[C@H]1C[C@H]1c1ccc(Cl)cc1: 1
ClC[C@H]1C[C@@H]1c1ccc(Cl)cc1: 0

C4H5FO (±0.7 kJ/mol)

O=C/C=C/CF: 0
O=C/C=C\CF: 7